Calculated geometry (gas phase, Å, at the energy minimum)

42
C14H19FN4O4
H 2.8372 3.7107 1.3248
H 2.1595 3.7809 -0.3181
H -0.2207 -0.9116 3.8352
H -1.9993 1.1975 -3.9418
C 2.0642 3.3260 0.6643
H -0.1731 -2.2859 -0.9175
H -0.0459 1.7049 -2.4652
H -1.4466 1.2409 -1.5228
C -2.2608 -0.8446 -3.2837
O 1.2423 1.3953 -0.3831
H 1.0848 3.5456 1.0811
H -0.6948 -2.3170 -3.2670
C -1.4756 -1.9579 -2.5906
N 1.3091 -1.7047 6.4030
C 0.9746 -1.1537 5.4405
O -0.6381 -1.6279 1.8469
H -0.9382 0.2539 1.0394
N 0.5387 -0.4812 4.3585
C -1.3985 0.3926 -3.5176
H -3.1314 -0.5733 -2.6833
H 0.7605 -0.6491 -2.4189
O 3.1957 0.7321 2.4830
H -2.4527 -2.1484 -0.0863
C 1.0448 0.0537 -0.5276
C 0.0805 -0.2842 -1.6366
C 1.4515 0.1234 3.5119
C 2.2281 1.8359 0.5246
H 0.2075 -1.6915 1.3878
C -0.7100 0.8723 -2.2399
N 2.7484 0.0284 3.6202
H -2.6483 -1.2108 -4.2351
H -0.6259 0.1538 -4.2550
O 1.6314 -0.7657 0.1310
C 2.1036 1.1220 1.8462
C -1.4496 -0.7088 1.1232
F 3.4549 1.5542 0.0017
H -2.6210 -0.4890 -0.6144
C -1.9019 -1.2165 -0.2328
C -0.8198 -1.4869 -1.2857
H -2.1301 -2.8062 -2.3836
N 0.9932 0.8353 2.4371
H -2.3282 -0.5443 1.7461

Structure: C[C@](F)(OC(=O)[C@@H]1CCCC[C@@H]1CCO)c1nc(NC#N)no1

37
C15H15BrFN3OS
H 0.8436 -1.0651 -0.1404
N 4.3316 -1.1624 -0.5885
C 2.6736 -0.1305 2.5939
H 2.9246 -0.6107 3.5376
S 5.3001 -1.9405 0.4679
C 0.4336 1.8956 -1.8891
H -0.4760 0.4705 1.2202
H -5.6137 -1.8835 -0.6133
C -2.1369 1.1202 -0.6084
C -1.2670 0.1683 -1.1520
H 0.6574 0.1118 3.2529
C -3.4577 0.7954 -0.3439
C 3.5193 -0.7552 1.5333
H -0.0956 2.0166 -2.8322
N 2.4522 0.2507 -0.5064
H -3.4398 -2.4271 -1.3954
C -3.9287 -0.4866 -0.6255
C 1.1720 -0.2386 2.3585
C 0.6076 0.5373 1.1741
H -1.7810 2.1145 -0.3795
H 2.5983 0.1834 -1.5053
O -6.1460 -0.0949 0.1402
F 0.6300 -0.3534 -2.4407
C 1.0487 0.0160 -0.1925
C -5.3351 -0.8487 -0.3461
H 1.4953 2.0643 -2.0489
C -1.7430 -1.1115 -1.4329
C 0.1932 0.4852 -1.3934
H 0.0834 2.6390 -1.1823
H 0.8947 -1.2877 2.2181
H 2.9439 0.9240 2.6841
H -4.1382 1.5209 0.0790
N 4.5391 -1.5318 1.8489
Br 0.9645 2.4450 1.4277
H -1.0794 -1.8450 -1.8662
C 3.4010 -0.5513 0.1196
C -3.0696 -1.4342 -1.1729

Structure: C[C@](F)(c1ccc(C=O)cc1)[C@H]1Nc2nsnc2CC[C@H]1Br

37
C15H15BrFN3OS
H 0.7405 0.0059 -1.4620
C -1.3023 -0.2368 -0.0074
C -1.8023 -0.5006 -1.2885
H -2.3127 0.2807 -1.8308
H 3.2513 0.0147 -1.2118
C 2.3817 0.1600 0.6937
H -0.0079 -3.2990 0.6729
C 0.4218 2.0674 -0.9875
C -0.1559 2.0710 0.4305
C -1.4175 1.1555 0.5738
H -0.2484 -4.8222 -1.1335
H -2.8800 0.6499 2.0434
H -0.3086 -1.0950 1.7044
O -1.1620 -4.3997 -2.8767
N 0.8334 1.9421 1.4876
H -2.0172 -1.9622 -2.8541
C -0.7825 -4.0945 -1.7699
C 1.5441 0.7688 1.6839
H 3.1474 1.6573 -0.5844
H 1.5799 1.1434 -2.4941
H -2.0322 2.1720 2.3577
F -2.3886 1.8367 -0.1779
C 2.6110 0.7095 -0.6726
C -0.6778 -1.2618 0.7032
C -1.6416 -1.7507 -1.8628
H -1.2232 0.6250 2.6641
C 1.3220 0.9285 -1.4572
H 0.4875 2.2942 2.3674
Br 1.3737 3.7662 -1.2482
H -0.5800 3.0666 0.5669
H -0.4212 2.1495 -1.6694
C -0.9799 -2.7603 -1.1633
S 2.5448 -1.1388 2.6941
N 2.9777 -0.9287 1.1323
C -0.5097 -2.5131 0.1222
N 1.5479 0.1508 2.8489
C -1.9133 1.1474 2.0053

Structure: C[C@](F)(c1ccc(C=O)cc1)[C@H]1Nc2nsnc2CC[C@@H]1Br

37
C15H15BrFN3OS
H 2.7833 -1.3175 0.3714
C -1.8459 1.1444 1.2427
H 2.8737 0.2688 1.1521
C -0.2629 1.9360 3.0596
C -0.4965 -2.0810 -0.5379
C 0.9895 2.0101 2.3696
C -1.2191 -3.5057 -3.9497
H 0.8681 1.5945 -0.9211
H 2.0797 2.4128 0.7688
H 0.5217 -1.4831 -4.2163
Br -1.4664 3.1705 -0.7408
H -0.8666 -3.2568 -4.9667
C 0.7696 -0.8503 -2.1801
H -1.6684 0.1128 1.5486
C -0.6618 -2.6627 -2.8701
H 1.4700 -0.0676 -2.4392
H 2.9396 0.1367 -0.6195
H -1.7232 -3.6722 -1.3150
H -1.3579 0.7287 -0.7910
H -2.8938 1.2210 0.9528
S 1.4847 1.7678 4.6817
F 0.5203 -0.6404 1.4717
C -1.6049 2.0808 2.4228
C -1.0205 1.4055 -0.0105
C 0.5058 1.2919 0.0629
H -1.7210 3.1136 2.0850
C 2.4948 -0.2718 0.2871
C 0.2373 -1.6475 -3.1846
N -0.1163 1.7822 4.3588
N 1.1173 2.2193 1.0010
N 2.0448 1.9299 3.1526
H -0.7740 -2.2487 0.4917
O -2.0039 -4.4078 -3.7700
H -2.3570 1.8996 3.1877
C -1.0260 -2.8777 -1.5419
C 0.9809 -0.1761 0.2352
C 0.4049 -1.0601 -0.8494

Structure: C[C@](F)(c1ccc(C=O)cc1)[C@@H]1Nc2nsnc2CC[C@H]1Br